Distorted molecules, computed positions (Å), displacements from the relaxed shape (Å), forces (eV/Å, ±0.009) and work on the way back, half of force times distance (eV). Atoms in the order of the SMILES, hydrogens last

**CCc1ccc([SiH3])[nH]1**

atom  x (Å)   y (Å)   z (Å)   dx (Å)  dy (Å)  dz (Å)  Fx (eV/Å)  Fy (eV/Å)  Fz (eV/Å)  work (eV)
C1    -0.163  -2.276  1.750   -0.016  -0.032  0.016   -1.095     0.343      -0.531     0.001
C2    -1.080  -1.791  0.681   0.028   -0.051  0.023   -2.681     1.980      -0.596     0.095
C3    -0.807  -0.376  0.210   -0.029  -0.009  0.032   2.015      -0.135     -1.094     0.046
C4    -1.447  0.825   0.307   -0.003  -0.002  -0.024  -1.406     -0.856     1.021      0.009
C5    -0.658  1.776   -0.314  0.012   -0.056  -0.012  -1.982     5.572      0.203      0.169
C6    0.483   1.347   -0.813  0.022   0.108   0.021   1.689      -4.711     -0.450     0.241
Si7   1.958   2.025   -1.743  0.116   -0.004  0.019   -5.229     1.506      -2.250     0.328
N8    0.338   -0.068  -0.513  -0.027  0.036   0.011   2.829      -1.053     -0.911     0.062
H9    -0.153  -1.630  2.569   0.008   -0.047  -0.029  -0.299     0.990      1.460      0.046
H10   0.797   -2.238  1.381   -0.080  0.045   0.018   2.343      -0.327     -0.820     0.108
H11   -0.415  -3.248  2.051   0.006   -0.002  -0.011  -0.213     -1.344     0.464      0.002
H12   -2.173  -1.658  1.032   -0.049  0.064   -0.017  1.560      -0.892     -0.407     0.063
H13   -1.059  -2.421  -0.214  0.053   0.015   -0.029  -0.173     -0.174     0.283      0.010
H14   -2.395  0.950   0.808   -0.011  -0.003  -0.033  0.079      0.248      -0.096     -0.001
H15   -0.859  2.867   -0.413  0.046   -0.014  -0.044  -0.351     -0.996     0.380      0.009
H16   1.476   3.456   -1.897  -0.048  -0.005  0.000   0.660      -0.429     0.165      0.015
H17   1.996   1.533   -3.151  -0.012  0.104   -0.048  0.247      -0.217     0.371      0.022
H18   3.080   1.871   -1.075  -0.053  -0.003  -0.019  3.623      -0.492     1.973      0.114
H19   1.084   -0.749  -0.826  0.042   0.051   -0.046  -1.614     0.986      0.837      0.028

Sum of the work: 1.367 eV. Energy above the relaxed shape: 1.332 eV

**C=C(C)[C@H]1CC[C@H]1B(O)O**

atom  x (Å)   y (Å)   z (Å)   dx (Å)  dy (Å)  dz (Å)  Fx (eV/Å)  Fy (eV/Å)  Fz (eV/Å)  work (eV)
C1    2.474   0.428   0.136   -0.051  -0.096  -0.013  3.717      5.064      0.418      0.341
C2    1.234   0.380   0.475   0.000   0.000   0.000   -2.951     -1.052     0.524      0.000
C3    0.449   1.535   1.029   0.000   0.000   0.000   0.151      0.008      -0.026     0.000
C4    0.539   -0.934  0.268   0.000   0.000   0.000   -0.467     -0.142     0.100      0.000
C5    -0.403  -1.385  1.419   0.000   0.000   0.000   0.002      -0.079     -0.048     0.000
C6    -1.628  -0.939  0.594   0.000   0.000   0.000   0.012      -0.003     0.020      0.000
C7    -0.721  -0.893  -0.666  0.000   0.000   0.000   0.022      0.001      -0.002     0.000
B8    -0.921  0.218   -1.760  0.000   0.000   0.000   -0.007     -0.010     0.005      0.000
O9    0.095   0.956   -2.298  0.000   0.000   0.000   0.025      0.007      0.009      0.000
O10   -2.185  0.447   -2.217  0.000   0.000   0.000   -0.007     -0.019     0.015      0.000
H11   3.101   -0.307  -0.237  0.000   0.000   0.000   0.605      -1.609     -0.610     0.000
H12   3.037   1.467   0.283   0.000   0.000   0.000   -1.110     -2.200     -0.348     0.000
H13   0.057   1.299   2.020   0.000   0.000   0.000   0.025      -0.022     -0.030     0.000
H14   1.072   2.421   1.110   0.000   0.000   0.000   0.034      0.026      -0.004     0.000
H15   -0.406  1.779   0.397   0.000   0.000   0.000   0.032      -0.029     -0.009     0.000
H16   1.285   -1.673  -0.022  0.000   0.000   0.000   -0.028     0.019      0.014      0.000
H17   -0.250  -0.928  2.395   0.000   0.000   0.000   0.003      0.012      0.018      0.000
H18   -0.369  -2.468  1.534   0.000   0.000   0.000   -0.012     0.020      0.008      0.000
H19   -1.987  0.047   0.882   0.000   0.000   0.000   -0.005     0.010      -0.004     0.000
H20   -2.477  -1.617  0.563   0.000   0.000   0.000   -0.010     -0.004     -0.001     0.000
H21   -0.785  -1.861  -1.172  0.000   0.000   0.000   -0.013     -0.018     -0.011     0.000
H22   0.935   0.805   -1.855  0.000   0.000   0.000   -0.019     -0.002     -0.019     0.000
H23   -2.196  1.127   -2.894  0.000   0.000   0.000   0.000      0.024      -0.020     0.000

Sum of the work: 0.341 eV. Energy above the relaxed shape: 0.357 eV

**CN(C)/C=C\c1cccc(CO)c1**

atom  x (Å)   y (Å)   z (Å)   dx (Å)  dy (Å)  dz (Å)  Fx (eV/Å)  Fy (eV/Å)  Fz (eV/Å)  work (eV)
C1    -0.634  -1.086  -2.065  -0.001  0.038   -0.025  -0.959     2.802      -2.356     -0.083
N2    0.393   -1.804  -1.522  -0.091  0.029   -0.090  2.136      -2.111     1.145      0.179
C3    0.645   -3.062  -2.109  -0.010  0.087   -0.091  0.434      -3.499     6.902      0.468
C4    1.550   -1.197  -1.317  -0.129  -0.085  0.019   6.669      2.701      0.053      0.544
C5    1.855   0.025   -0.817  -0.031  -0.052  -0.080  -2.748     0.413      0.610      -0.007
C6    0.980   0.891   -0.058  0.007   0.007   -0.132  -5.313     -9.069     2.619      0.223
C7    1.138   2.137   0.148   -0.098  -0.109  -0.096  -1.121     5.928      3.820      0.452
C8    0.458   2.989   1.097   0.035   -0.047  0.046   -1.935     -6.430     -2.202     -0.067
C9    -0.718  2.401   1.642   -0.055  -0.076  -0.067  2.308      9.611      1.797      0.489
C10   -1.030  1.175   1.521   -0.096  0.060   -0.047  4.495      -8.172     -3.485     0.379
C11   -2.015  0.510   2.211   0.098   0.009   -0.066  -7.506     -0.800     0.455      0.386
O12   -2.187  0.849   3.518   0.032   -0.057  -0.116  -1.180     1.016      2.259      0.179
C13   -0.090  0.179   0.836   0.028   -0.153  0.075   7.425      27.623     0.640      1.985
H14   -1.538  -1.630  -1.935  0.011   0.061   -0.056  -1.043     -0.173     0.218      0.017
H15   -0.447  -1.075  -3.253  0.038   -0.073  -0.133  -0.621     0.863      2.191      0.189
H16   -0.656  -0.069  -1.498  0.098   0.072   0.097   -0.407     -1.616     -1.752     0.163
H17   0.844   -3.132  -3.065  -0.060  -0.034  0.022   1.508      0.413      -5.100     0.108
H18   -0.259  -3.615  -1.959  0.009   0.099   -0.051  -0.496     -0.874     0.089      0.048
H19   1.548   -3.672  -1.431  0.102   0.013   0.068   -2.685     1.753      -2.121     0.198
H20   2.625   -1.607  -1.638  0.088   -0.015  0.160   -2.869     -0.243     0.162      0.111
H21   2.728   0.573   -0.764  -0.157  0.093   0.087   2.816      -0.451     -0.877     0.280
H22   1.978   2.529   -0.201  -0.109  -0.158  0.058   3.422      2.033      -2.166     0.410
H23   0.566   3.973   0.993   -0.073  -0.116  -0.171  0.735      3.821      0.347      0.278
H24   -1.248  3.185   2.285   0.052   0.102   -0.055  -0.013     -1.687     -0.821     0.064
H25   -2.080  -0.546  2.126   -0.017  0.041   -0.070  0.768      -1.159     -0.471     0.014
H26   -3.155  0.776   1.827   -0.112  -0.050  0.015   2.562      -0.291     0.196      0.135
H27   -1.424  0.763   4.060   -0.043  0.048   -0.002  1.129      -0.252     0.210      0.031
H28   -0.371  -0.568  0.751   -0.057  0.161   0.083   -7.510     -22.155    -2.363     1.668

Sum of the work: 8.841 eV. Energy above the relaxed shape: 8.301 eV

**CC#C[C@H]1CC[C@H]1c1ccc(C#N)cc1**

atom  x (Å)   y (Å)   z (Å)   dx (Å)  dy (Å)  dz (Å)  Fx (eV/Å)  Fy (eV/Å)  Fz (eV/Å)  work (eV)
C1    -1.773  -3.038  0.846   0.002   0.050   -0.019  0.791      -1.855     1.386      0.059
C2    -1.891  -1.679  0.377   -0.022  0.039   0.007   0.490      -7.521     2.446      0.143
C3    -1.961  -0.611  -0.018  -0.019  -0.024  0.026   -0.056     6.310      -2.387     0.106
C4    -1.986  0.709   -0.491  0.005   -0.080  0.028   -0.769     3.614      -2.747     0.185
C5    -2.593  1.760   0.506   -0.009  -0.013  -0.022  -0.607     -0.271     -0.135     -0.006
C6    -1.189  2.077   0.935   -0.036  0.004   -0.078  0.766      -1.393     2.430      0.111
C7    -0.639  1.607   -0.382  -0.006  0.054   -0.040  -1.468     -2.189     1.803      0.091
C8    0.581   0.869   -0.369  -0.076  0.067   0.055   3.797      -2.836     -2.243     0.301
C9    1.622   0.968   0.544   -0.033  -0.018  0.013   -0.318     0.216      -0.747     0.002
C10   2.841   0.340   0.432   -0.020  0.036   -0.009  0.142      -2.989     -2.323     0.045
C11   3.108   -0.663  -0.607  0.032   -0.081  0.006   -2.877     3.089      1.131      0.168
C12   4.331   -1.342  -0.703  0.013   -0.049  0.007   -10.636    5.688      1.123      0.205
N13   5.272   -1.846  -0.809  -0.049  0.020   -0.019  11.390     -6.148     -1.207     0.329
C14   2.060   -0.772  -1.557  -0.022  0.008   0.017   1.637      -0.716     0.162      0.019
C15   0.922   -0.024  -1.457  0.037   0.067   0.016   -3.273     0.407      -0.362     0.050
H16   -2.102  -3.112  1.934   -0.055  0.025   0.016   0.853      0.164      -1.187     0.031
H17   -0.708  -3.483  0.704   0.052   -0.016  -0.053  -1.732     1.005      0.476      0.066
H18   -2.438  -3.769  0.367   0.006   -0.024  0.055   0.069      0.533      -0.321     0.015
H19   -2.410  0.830   -1.540  0.018   0.000   -0.025  0.288      -0.637     1.243      0.013
H20   -3.035  2.633   0.025   -0.004  0.000   -0.010  -0.065     -0.246     -0.359     -0.002
H21   -3.318  1.355   1.206   -0.032  0.002   -0.037  0.162      0.051      0.229      0.007
H22   -0.858  1.449   1.824   0.008   0.052   0.005   -0.395     0.106      -1.319     0.002
H23   -0.889  3.015   1.260   0.021   -0.081  -0.033  0.047      2.237      0.313      0.095
H24   -0.571  2.396   -1.060  0.054   0.023   0.005   -0.448     1.123      -1.456     0.003
H25   1.484   1.658   1.305   -0.005  -0.010  -0.048  -0.035     1.087      1.660      0.045
H26   3.580   0.415   1.158   -0.054  -0.036  -0.024  1.066      0.560      1.261      0.054
H27   2.198   -1.462  -2.386  -0.056  0.012   -0.002  -0.185     0.147      0.106      -0.006
H28   0.093   -0.236  -2.220  -0.018  0.020   -0.009  1.368      0.466      1.024      0.012

Sum of the work: 2.143 eV. Energy above the relaxed shape: 2.104 eV

**C=C/C=C/[C@H](O)CC(=O)O**

atom  x (Å)   y (Å)   z (Å)   dx (Å)  dy (Å)  dz (Å)  Fx (eV/Å)  Fy (eV/Å)  Fz (eV/Å)  work (eV)
C1    -3.349  2.113   -1.294  -0.008  -0.019  -0.021  1.658      -0.423     1.105      0.014
C2    -2.518  1.693   -0.280  0.016   0.002   0.021   -1.205     0.518      -3.059     0.041
C3    -1.228  1.137   -0.561  -0.013  0.004   -0.019  0.950      -0.374     1.245      0.019
C4    -0.419  0.702   0.428   0.002   0.012   -0.011  -0.196     0.093      0.743      0.004
C5    0.947   0.137   0.249   0.008   0.032   0.023   -0.076     -1.375     -1.127     0.035
O6    1.259   0.180   -1.151  -0.003  0.031   -0.005  -0.106     0.072      0.736      0.001
C7    0.983   -1.373  0.746   0.005   -0.043  -0.004  -0.351     2.300      0.509      0.051
C8    2.350   -1.951  0.644   0.007   -0.010  0.024   1.134      0.634      -1.141     0.013
O9    3.288   -1.465  0.015   0.024   0.006   0.019   -1.126     -0.480     0.793      0.007
O10   2.440   -3.116  1.266   -0.003  -0.009  -0.013  0.246      -0.624     0.365      0.000
H11   -4.290  2.532   -1.033  0.025   -0.010  0.022   -0.653     0.237      -0.084     0.010
H12   -3.025  2.115   -2.339  0.010   0.024   -0.029  -0.189     -0.125     0.445      0.009
H13   -2.864  1.764   0.710   -0.001  0.021   -0.022  -0.232     -0.010     1.167      0.013
H14   -0.849  1.075   -1.561  0.016   -0.008  0.004   -0.101     0.057      -0.441     0.002
H15   -0.731  0.749   1.488   0.026   0.010   0.019   -0.049     0.068      -0.675     0.007
H16   1.681   0.711   0.819   0.015   0.016   0.020   0.028      0.001      0.059      -0.001
H17   2.132   -0.210  -1.213  -0.031  -0.028  0.003   0.298      -0.051     -0.121     0.004
H18   0.643   -1.338  1.799   -0.030  0.043   0.003   0.198      -0.485     -0.472     0.014
H19   0.284   -1.947  0.149   0.006   -0.003  -0.031  -0.108     -0.172     -0.026     0.000
H20   3.333   -3.466  1.123   -0.003  -0.027  0.004   -0.122     0.136      -0.020     0.002

Sum of the work: 0.245 eV. Energy above the relaxed shape: 0.249 eV